Enthalpies of homolysis (computed, isolated molecules, 298.15 K, machine-learned potential, ±0.5 kcal/mol)

COc1cc(SC)[nH]n1

bond,radicals formed,enthalpy of homolysis (kcal/mol)
C-O,[CH3] + CSc1cc([O])n[nH]1,64.0
C-O,C[O] + CSc1c[c]n[nH]1,106.6
C-S,COc1c[c][nH]n1 + C[S],91.9
C-S,COc1cc([S])[nH]n1 + [CH3],62.2
C-H,[CH2]Oc1cc(SC)[nH]n1 + [H],97.8
C-H,COc1[c]c(SC)[nH]n1 + [H],121.8
C-H,[CH2]Sc1cc(OC)n[nH]1 + [H],94.7
N-H,COC1=N[N]C(SC)=C1 + [H],92.2

COc1cc([N+](=O)[O-])n[nH]1

bond,radicals formed,enthalpy of homolysis (kcal/mol)
C-O,[CH3] + [O]c1cc([N+](=O)[O-])n[nH]1,59.3
C-O,C[O] + O=[N+]([O-])c1c[c][nH]n1,108.8
C-H,[CH2]Oc1cc([N+](=O)[O-])n[nH]1 + [H],99.9
C-H,COc1[c]c([N+](=O)[O-])n[nH]1 + [H],123.2
N-H,COC1=CC([N+](=O)[O-])=N[N]1 + [H],98.4
C-N,COc1c[c]n[nH]1 + O=[N+][O-],74.1

COc1cc[nH]n1

bond,radicals formed,enthalpy of homolysis (kcal/mol)
C-O,[CH3] + [O]c1cc[nH]n1,65.6
C-O,C[O] + [c]1cc[nH]n1,107.7
C-H,[CH2]Oc1cc[nH]n1 + [H],98.5
C-H,COc1[c]c[nH]n1 + [H],121.9
C-H,COc1c[c][nH]n1 + [H],119.2
N-H,COC1=N[N]C=C1 + [H],98.1

COc1ccc(-c2cc(N)n[nH]2)cc1

bond,radicals formed,enthalpy of homolysis (kcal/mol)
C-O,[CH3] + Nc1cc(-c2ccc([O])cc2)[nH]n1,62.1
C-O,C[O] + Nc1cc(-c2cc[c]cc2)[nH]n1,102.2
C-C,COc1cc[c]cc1 + Nc1c[c][nH]n1,126.4
C-N,COc1ccc(-c2c[c]n[nH]2)cc1 + [NH2],109.0
C-H,[CH2]Oc1ccc(-c2cc(N)n[nH]2)cc1 + [H],97.7
C-H,COc1[c]cc(-c2cc(N)n[nH]2)cc1 + [H],112.6
C-H,COc1c[c]c(-c2cc(N)n[nH]2)cc1 + [H],111.9
C-H,COc1ccc(-c2[c]c(N)n[nH]2)cc1 + [H],120.4
N-H,COc1ccc(-c2cc([NH])n[nH]2)cc1 + [H],90.2
N-H,COc1ccc(C2=CC(N)=N[N]2)cc1 + [H],89.1

COc1ccc(-c2cc(OC(F)(F)F)[nH]n2)cc1

bond,radicals formed,enthalpy of homolysis (kcal/mol)
C-O,[CH3] + [O]c1ccc(-c2cc(OC(F)(F)F)[nH]n2)cc1,62.6
C-O,C[O] + FC(F)(F)Oc1cc(-c2cc[c]cc2)n[nH]1,102.2
C-C,COc1cc[c]cc1 + FC(F)(F)Oc1c[c]n[nH]1,125.4
C-O,COc1ccc(-c2c[c][nH]n2)cc1 + [O]C(F)(F)F,113.4
C-O,COc1ccc(-c2cc([O])[nH]n2)cc1 + F[C](F)F,68.1
C-F,COc1ccc(-c2cc(O[C](F)F)[nH]n2)cc1 + [F],127.4
C-H,[CH2]Oc1ccc(-c2cc(OC(F)(F)F)[nH]n2)cc1 + [H],97.4
C-H,COc1[c]cc(-c2cc(OC(F)(F)F)[nH]n2)cc1 + [H],112.5
C-H,COc1c[c]c(-c2cc(OC(F)(F)F)[nH]n2)cc1 + [H],113.8
C-H,COc1ccc(-c2[c]c(OC(F)(F)F)[nH]n2)cc1 + [H],121.3
N-H,COc1ccc(C2=N[N]C(OC(F)(F)F)=C2)cc1 + [H],93.6

COc1ccc(-c2cc(S(C)(=O)=O)[nH]n2)cc1

bond,radicals formed,enthalpy of homolysis (kcal/mol)
C-O,[CH3] + CS(=O)(=O)c1cc(-c2ccc([O])cc2)n[nH]1,63.2
C-O,C[O] + CS(=O)(=O)c1cc(-c2cc[c]cc2)n[nH]1,102.3
C-C,COc1cc[c]cc1 + CS(=O)(=O)c1c[c]n[nH]1,126.2
C-S,COc1ccc(-c2c[c][nH]n2)cc1 + C[S](=O)=O,87.5
C-S,COc1ccc(-c2cc([S](=O)=O)[nH]n2)cc1 + [CH3],73.1
C-H,[CH2]Oc1ccc(-c2cc(S(C)(=O)=O)[nH]n2)cc1 + [H],97.7
C-H,COc1[c]cc(-c2cc(S(C)(=O)=O)[nH]n2)cc1 + [H],112.6
C-H,COc1c[c]c(-c2cc(S(C)(=O)=O)[nH]n2)cc1 + [H],112.2
C-H,COc1ccc(-c2[c]c(S(C)(=O)=O)[nH]n2)cc1 + [H],121.0
C-H,[CH2]S(=O)(=O)c1cc(-c2ccc(OC)cc2)n[nH]1 + [H],104.1
N-H,COc1ccc(C2=N[N]C(S(C)(=O)=O)=C2)cc1 + [H],98.9

COc1ccc(-c2cc[nH]n2)cc1

bond,radicals formed,enthalpy of homolysis (kcal/mol)
C-O,[CH3] + [O]c1ccc(-c2cc[nH]n2)cc1,61.8
C-O,C[O] + [c]1ccc(-c2cc[nH]n2)cc1,101.9
C-C,COc1cc[c]cc1 + [c]1cc[nH]n1,125.1
C-H,[CH2]Oc1ccc(-c2cc[nH]n2)cc1 + [H],97.5
C-H,COc1[c]cc(-c2cc[nH]n2)cc1 + [H],112.3
C-H,COc1c[c]c(-c2cc[nH]n2)cc1 + [H],112.1
C-H,COc1ccc(-c2[c]c[nH]n2)cc1 + [H],120.1
C-H,COc1ccc(-c2c[c][nH]n2)cc1 + [H],119.4
N-H,COc1ccc(C2=N[N]C=C2)cc1 + [H],99.0

CP(C)c1cc(C2CO2)n[nH]1

bond,radicals formed,enthalpy of homolysis (kcal/mol)
C-P,[CH3] + C[P]c1cc(C2CO2)n[nH]1,70.4
C-P,C[P]C + [c]1cc(C2CO2)n[nH]1,94.2
C-C,CP(C)c1c[c]n[nH]1 + [CH]1CO1,114.7
C-H,[CH2]P(C)c1cc(C2CO2)n[nH]1 + [H],98.1
C-H,CP(C)c1[c]c(C2CO2)n[nH]1 + [H],120.6
C-H,CP(C)c1cc([C]2CO2)n[nH]1 + [H],100.1
C-H,CP(C)c1cc(C2[CH]O2)n[nH]1 + [H],103.5
N-H,CP(C)C1=CC(C2CO2)=N[N]1 + [H],102.2